Computed conformers (isolated molecules, atoms numbered as in the SMILES, hydrogens last, ±0.4 kJ/mol)

**O=S(=O)(N[C@H]1Cc2occc2[C@@H]2CC[C@@H]21)c1cocn1**

{"conformer": "1", "shape": "O1-S2-N4-C5 44°; S2-N4-C5-C6 100°; O1-S2-C16-C17 9°", "energy_above_the_lowest_kj_per_mol": 0.0}
{"conformer": "2", "shape": "O1-S2-N4-C5 -174°; S2-N4-C5-C6 151°; O1-S2-C16-C17 120°", "energy_above_the_lowest_kj_per_mol": 0.1}
{"conformer": "3", "shape": "O1-S2-N4-C5 177°; S2-N4-C5-C6 103°; O1-S2-C16-C17 119°", "energy_above_the_lowest_kj_per_mol": 2.5}
{"conformer": "4", "shape": "O1-S2-N4-C5 -50°; S2-N4-C5-C6 87°; O1-S2-C16-C17 -8°", "energy_above_the_lowest_kj_per_mol": 2.7}
{"conformer": "5", "shape": "O1-S2-N4-C5 -20°; S2-N4-C5-C6 86°; O1-S2-C16-C17 -121°", "energy_above_the_lowest_kj_per_mol": 3.6}

**O=S(=O)(N[C@H]1N[C@H]2CC[C@H]2C[C@@H]1NO)c1nccs1**

{"conformer": "1", "shape": "O1-S2-N4-C5 -49°; S2-N4-C5-N6 86°; C11-C12-N13-O14 -53°; C12-N13-O14-H33 -106°; O1-S2-C15-N16 151°; hydrogen bond O14-H···N16 1.99 Å", "energy_above_the_lowest_kj_per_mol": 0.0}
{"conformer": "2", "shape": "O1-S2-N4-C5 -174°; S2-N4-C5-N6 120°; C11-C12-N13-O14 -57°; C12-N13-O14-H33 -110°; O1-S2-C15-N16 83°; N4 on C5 equatorial; C8 on C7 axial; C9 on C10 axial; N13 on C12 equatorial; hydrogen bond O14-H···O3 2.09 Å", "energy_above_the_lowest_kj_per_mol": 12.3}
{"conformer": "3", "shape": "O1-S2-N4-C5 51°; S2-N4-C5-N6 119°; C11-C12-N13-O14 -56°; C12-N13-O14-H33 -110°; O1-S2-C15-N16 -144°; N4 on C5 equatorial; C8 on C7 axial; C9 on C10 axial; N13 on C12 equatorial; hydrogen bond O14-H···O1 2.10 Å", "energy_above_the_lowest_kj_per_mol": 12.4}
{"conformer": "4", "shape": "O1-S2-N4-C5 -158°; S2-N4-C5-N6 99°; C11-C12-N13-O14 72°; C12-N13-O14-H33 -124°; O1-S2-C15-N16 -66°; N4 on C5 equatorial; C8 on C7 axial; C9 on C10 axial; N13 on C12 equatorial", "energy_above_the_lowest_kj_per_mol": 19.9}
{"conformer": "5", "shape": "O1-S2-N4-C5 -38°; S2-N4-C5-N6 109°; C11-C12-N13-O14 157°; C12-N13-O14-H33 124°; O1-S2-C15-N16 168°; hydrogen bond O14-H···N16 1.93 Å", "energy_above_the_lowest_kj_per_mol": 20.2}

**O=S(=O)(N[C@H]1N[C@H]2CC[C@@H]2C[C@@H]1NO)c1nccs1**

{"conformer": "1", "shape": "O1-S2-N4-C5 -49°; S2-N4-C5-N6 82°; C11-C12-N13-O14 -55°; C12-N13-O14-H33 -108°; O1-S2-C15-N16 150°; N4 on C5 equatorial; C8 on C7 equatorial; C9 on C10 equatorial; N13 on C12 equatorial; hydrogen bond O14-H···N16 1.98 Å", "energy_above_the_lowest_kj_per_mol": 0.0}
{"conformer": "2", "shape": "O1-S2-N4-C5 -48°; S2-N4-C5-N6 94°; C11-C12-N13-O14 154°; C12-N13-O14-H33 120°; O1-S2-C15-N16 168°; N4 on C5 equatorial; C8 on C7 equatorial; C9 on C10 equatorial; N13 on C12 equatorial; hydrogen bond N4-H···O14 2.08 Å; hydrogen bond O14-H···N16 1.92 Å", "energy_above_the_lowest_kj_per_mol": 7.9}
{"conformer": "3", "shape": "O1-S2-N4-C5 -26°; S2-N4-C5-N6 100°; C11-C12-N13-O14 -71°; C12-N13-O14-H33 124°; O1-S2-C15-N16 165°; N4 on C5 equatorial; C8 on C7 equatorial; C9 on C10 equatorial; N13 on C12 equatorial", "energy_above_the_lowest_kj_per_mol": 8.5}
{"conformer": "4", "shape": "O1-S2-N4-C5 -165°; S2-N4-C5-N6 117°; C11-C12-N13-O14 -66°; C12-N13-O14-H33 125°; O1-S2-C15-N16 76°; N4 on C5 equatorial; C8 on C7 equatorial; C9 on C10 equatorial; N13 on C12 equatorial", "energy_above_the_lowest_kj_per_mol": 11.2}
{"conformer": "5", "shape": "O1-S2-N4-C5 -166°; S2-N4-C5-N6 118°; C11-C12-N13-O14 152°; C12-N13-O14-H33 108°; O1-S2-C15-N16 77°; N4 on C5 equatorial; C8 on C7 equatorial; C9 on C10 equatorial; N13 on C12 equatorial; hydrogen bond O14-H···O3 2.04 Å", "energy_above_the_lowest_kj_per_mol": 12.6}

**O=S(=O)(N[C@H]1N[C@@H]2CCCC[C@@H]2S1)c1nnon1**

{"conformer": "1", "shape": "O1-S2-N4-C5 179°; S2-N4-C5-N6 63°; O1-S2-C14-N15 65°; N6 on C7 axial; S13 on C12 equatorial", "energy_above_the_lowest_kj_per_mol": 0.0}
{"conformer": "2", "shape": "O1-S2-N4-C5 178°; S2-N4-C5-N6 58°; O1-S2-C14-N15 -123°; N6 on C7 axial; S13 on C12 equatorial", "energy_above_the_lowest_kj_per_mol": 3.5}
{"conformer": "3", "shape": "O1-S2-N4-C5 -178°; S2-N4-C5-N6 163°; O1-S2-C14-N15 -45°; N6 on C7 equatorial; S13 on C12 axial", "energy_above_the_lowest_kj_per_mol": 15.0}
{"conformer": "4", "shape": "O1-S2-N4-C5 -40°; S2-N4-C5-N6 159°; O1-S2-C14-N15 179°; N6 on C7 axial; S13 on C12 equatorial", "energy_above_the_lowest_kj_per_mol": 17.5}
{"conformer": "5", "shape": "O1-S2-N4-C5 179°; S2-N4-C5-N6 59°; O1-S2-C14-N15 -125°", "energy_above_the_lowest_kj_per_mol": 17.8}

**O=S(=O)(N[C@H]1NC[C@H]2CCCC[C@]23CC[C@H]13)C1CCCCCC1**

{"conformer": "1", "shape": "O1-S2-N4-C5 -23°; S2-N4-C5-N6 79°; O1-S2-C17-C18 179°", "energy_above_the_lowest_kj_per_mol": 0.0}
{"conformer": "2", "shape": "O1-S2-N4-C5 7°; S2-N4-C5-N6 73°; O1-S2-C17-C18 54°", "energy_above_the_lowest_kj_per_mol": 3.3}
{"conformer": "3", "shape": "O1-S2-N4-C5 155°; S2-N4-C5-N6 122°; O1-S2-C17-C18 -72°", "energy_above_the_lowest_kj_per_mol": 11.8}
{"conformer": "4", "shape": "O1-S2-N4-C5 -151°; S2-N4-C5-N6 79°; O1-S2-C17-C18 -49°", "energy_above_the_lowest_kj_per_mol": 17.9}
{"conformer": "5", "shape": "O1-S2-N4-C5 17°; S2-N4-C5-N6 122°; O1-S2-C17-C18 70°", "energy_above_the_lowest_kj_per_mol": 19.4}

**O=S(=O)(N[C@H]1NC[C@H]2CCCC[C@@]23CC[C@H]13)C1CCCCCC1**

{"conformer": "1", "shape": "O1-S2-N4-C5 -139°; S2-N4-C5-N6 79°; O1-S2-C17-C18 62°", "energy_above_the_lowest_kj_per_mol": 0.0}
{"conformer": "2", "shape": "O1-S2-N4-C5 -6°; S2-N4-C5-N6 78°; O1-S2-C17-C18 -68°", "energy_above_the_lowest_kj_per_mol": 1.9}
{"conformer": "3", "shape": "O1-S2-N4-C5 -155°; S2-N4-C5-N6 133°; O1-S2-C17-C18 -51°", "energy_above_the_lowest_kj_per_mol": 3.8}
{"conformer": "4", "shape": "O1-S2-N4-C5 -26°; S2-N4-C5-N6 118°; O1-S2-C17-C18 -56°", "energy_above_the_lowest_kj_per_mol": 4.9}
{"conformer": "5", "shape": "O1-S2-N4-C5 -28°; S2-N4-C5-N6 116°; O1-S2-C17-C18 178°", "energy_above_the_lowest_kj_per_mol": 5.7}